Deprotonation enthalpies (calculated, isolated molecules, 298.15 K, from a machine-learned potential, ±0.6 kcal/mol):

CC1Cc2cccc(C(=O)c3nnc[nH]3)c2CC1C(=O)O:

ion formed: atom | deprotonation enthalpy (kcal/mol)
- CC1Cc2cccc(C(=O)c3nnc[nH]3)c2CC1C(=O)[O-]: O | 319.7
- CC1Cc2cccc(C(=O)c3nnc[n-]3)c2CC1C(=O)O: N | 328.7
- CC1Cc2cccc(C(=O)c3nnc[nH]3)c2C[C-]1C(=O)O: C | 355.6

CC1Cc2cccnc2NC1O:

- CC1Cc2cccnc2[N-]C1O: N | 358.5
- CC1Cc2cccnc2NC1[O-]: O | 359.4

CC1NC(C=Cn2ncnn2)(NS(=O)(=O)c2ncncc2F)CO1:

- CC1NC(C=Cn2ncnn2)([N-]S(=O)(=O)c2ncncc2F)CO1: N | 325.7

CC1NC(CCCc2nc(B(O)O)ns2)CCC1O:

- CC1NC(CCCc2nc(B([O-])O)ns2)CCC1O: O | 351.9
- CC1[N-]C(CCCc2nc(B(O)O)ns2)CCC1O: N | 358.3
- CC1NC(CCCc2nc(B(O)O)ns2)CCC1[O-]: O | 360.0

CC1NC(CCN)C(COC(=O)O)CO1:

- CC1NC(CCN)C(COC(=O)[O-])CO1: O | 332.4
- CC1[N-]C(CCN)C(COC(=O)O)CO1: N | 368.8
- CC1NC(CC[NH-])C(COC(=O)O)CO1: N | 390.8

CC1NCC([N+](=O)[O-])O1:

- CC1NC[C-]([N+](=O)[O-])O1: C | 362.2
- CC1[N-]CC([N+](=O)[O-])O1: N | 366.1